**Computed bonds broken and formed (isolated molecules, 298.15 K, bond dissociation enthalpies in kJ/mol, ±2 kJ/mol)**

C=CC1CN(C(C)=O)CCO1 + S -> CS + C=CC1CN(C=O)CCO1: ΔH 36 kJ/mol
  broken: C-C in C=CC1CN(C(C)=O)CCO1 362, S-H in S 380
  formed: C-S in CS 311, C-H in C=CC1CN(C=O)CCO1 395

NCc1nc(C(N)=O)c[nH]1 + ClCl -> NC(=O)Cl + NCc1nc(Cl)c[nH]1: ΔH -67 kJ/mol
  broken: C-C in NCc1nc(C(N)=O)c[nH]1 464, Cl-Cl in ClCl 242
  formed: C-Cl in NC(=O)Cl 353, C-Cl in NCc1nc(Cl)c[nH]1 420